**Enthalpies of isomers (calculated, isolated molecules, 298.15 K)**

C9H19NO2Si (±0.6 kcal/mol):

| isomer | relative enthalpy (kcal/mol) |
| --- | --- |
| CN(C)CC(=O)C(=O)C[Si](C)(C)C | 3.4 |
| COC(=O)/C=C/N(C)C[Si](C)(C)C | 0.0 |

C12H12O2 (±0.6 kcal/mol):

| isomer | relative enthalpy (kcal/mol) |
| --- | --- |
| CC(=O)C1=C[C@@H](Oc2ccccc2)C1 | 24.0 |
| O=C[C@@H]1CCC=C1Oc1ccccc1 | 8.0 |
| O=C(O)CC1=C[C@@H](c2ccccc2)C1 | 0.0 |

C15H16FNO (±0.8 kcal/mol):

| isomer | relative enthalpy (kcal/mol) |
| --- | --- |
| CN(c1ccoc1)[C@@H]1CCCc2cc(F)ccc21 | 22.8 |
| CN(COCc1ccccc1)c1cccc(F)c1 | 18.6 |
| COc1ccc([C@@H](F)Cc2ccc(N)cc2)cc1 | 5.6 |
| COc1ccc(C[C@@H](F)c2ccc(N)cc2)cc1 | 5.6 |
| OC[C@@H](CCc1ccccn1)c1ccc(F)cc1 | 4.5 |
| Nc1ccc(C[C@@H](CO)c2ccc(F)cc2)cc1 | 0.0 |

C16H20 (±0.3 kcal/mol):

| isomer | relative enthalpy (kcal/mol) |
| --- | --- |
| C=C[C@H](C[C@H](C=C)C(=C)C)c1ccccc1 | 0.1 |
| C=C[C@@H](C[C@H](C=C)c1ccccc1)C(=C)C | 0.0 |

C6H10ClNO2 (±0.2 kcal/mol):

| isomer | relative enthalpy (kcal/mol) |
| --- | --- |
| CN(C)[C@@H]1C[C@H](Cl)C(=O)O1 | 0.7 |
| CN(C)[C@@H]1C[C@@H](Cl)C(=O)O1 | 0.0 |

C11H14N4O3S2 (±0.9 kcal/mol):

| isomer | relative enthalpy (kcal/mol) |
| --- | --- |
| NCc1csc(OCCNS(=O)(=O)c2ccccn2)n1 | 2.0 |
| COc1ccc(S(=O)(=O)N[C@@H](C)c2nc[nH]n2)c(S)c1 | 0.0 |

C6H7FO3 (±0.5 kcal/mol):

| isomer | relative enthalpy (kcal/mol) |
| --- | --- |
| O=C1OC[C@@H](F)[C@@H]1[C@H]1CO1 | 9.1 |
| O=C(F)CCC(=O)[C@@H]1CO1 | 3.5 |
| CC(=O)OCC(=C=O)CF | 0.0 |

C8H13NO (±0.5 kcal/mol):

| isomer | relative enthalpy (kcal/mol) |
| --- | --- |
| C=C(C)C/C(=N\C)C(C)=O | 0.1 |
| C=C/C(CCC(C)=O)=N\C | 0.0 |